Calculated conformers (isolated molecules, atoms numbered as in the SMILES, hydrogens last, ±0.004 eV):

CC(C)N1CCNCC1

{"conformer": "1", "shape": "C1-C2-N4-C5 -71°; C2 on N4 equatorial", "relative_energy_ev": 0.000}
{"conformer": "2", "shape": "C1-C2-N4-C5 -58°; C2 on N4 equatorial", "relative_energy_ev": 0.011}
{"conformer": "3", "shape": "C1-C2-N4-C5 71°; C2 on N4 equatorial", "relative_energy_ev": 0.019}
{"conformer": "4", "shape": "C1-C2-N4-C5 -178°; C2 on N4 axial", "relative_energy_ev": 0.160}
{"conformer": "5", "shape": "C1-C2-N4-C5 -73°; C2 on N4 axial", "relative_energy_ev": 0.225}

FC(F)(F)C1=C[C@H]1S

{"conformer": "1", "shape": "F1-C2-C5-C6 -119°; C6-C7-S8-H11 148°", "relative_energy_ev": 0.000}
{"conformer": "2", "shape": "F1-C2-C5-C6 5°; C6-C7-S8-H11 -91°", "relative_energy_ev": 0.006}

11
FC(F)(F)C1=C[C@H]1S conformer 1, 0.000 eV
F -1.305 0.132 -1.822
C -0.966 0.993 -0.862
F -0.207 1.940 -1.421
F -2.079 1.573 -0.418
C -0.239 0.312 0.227
C -0.157 -0.033 1.469
C 0.958 -0.503 0.581
S 1.055 -2.254 0.174
H -0.559 -0.044 2.464
H 1.926 -0.023 0.657
H 1.572 -2.093 -1.050

11
FC(F)(F)C1=C[C@H]1S conformer 2, 0.006 eV
F 2.132 0.615 1.560
C 1.639 0.567 0.324
F 1.548 1.817 -0.132
F 2.521 -0.078 -0.444
C 0.322 -0.102 0.296
C -0.666 -0.643 0.928
C -0.813 -0.531 -0.564
S -1.870 0.729 -1.299
H -1.136 -0.942 1.845
H -0.698 -1.413 -1.183
H -2.978 -0.019 -1.330